**Conformers (computed, gas phase, atoms numbered as in the SMILES, hydrogens last, ±0.1 kcal/mol)**

**CCCC(=O)c1ccsn1**

conformer	shape	relative energy (kcal/mol)
1	C1-C2-C3-C4 -180°; C2-C3-C4-O5 0°; C3-C4-C6-C7 180°	0.00
2	C1-C2-C3-C4 72°; C2-C3-C4-O5 7°; C3-C4-C6-C7 -179°	0.06
3	C1-C2-C3-C4 -180°; C2-C3-C4-O5 97°; C3-C4-C6-C7 176°	0.36
4	C1-C2-C3-C4 -63°; C2-C3-C4-O5 101°; C3-C4-C6-C7 174°	0.54
5	C1-C2-C3-C4 64°; C2-C3-C4-O5 71°; C3-C4-C6-C7 178°	0.83

**CCCC(=O)c1cn[nH]n1**

conformer	shape	relative energy (kcal/mol)
1	C1-C2-C3-C4 -180°; C2-C3-C4-O5 0°; C3-C4-C6-C7 -180°	0.00
2	C1-C2-C3-C4 -72°; C2-C3-C4-O5 -9°; C3-C4-C6-C7 178°	0.03
3	C1-C2-C3-C4 -179°; C2-C3-C4-O5 97°; C3-C4-C6-C7 176°	0.42
4	C1-C2-C3-C4 -63°; C2-C3-C4-O5 102°; C3-C4-C6-C7 175°	0.57
5	C1-C2-C3-C4 64°; C2-C3-C4-O5 69°; C3-C4-C6-C7 178°	0.81

**CCCC(=O)c1cnn(CCCO)c1**

conformer	shape	relative energy (kcal/mol)
1	C1-C2-C3-C4 -71°; C2-C3-C4-O5 -10°; C3-C4-C6-C7 1°; N8-N9-C10-C11 72°; N9-C10-C11-C12 58°	0.00
2	C1-C2-C3-C4 -180°; C2-C3-C4-O5 -97°; C3-C4-C6-C7 6°; N8-N9-C10-C11 71°; N9-C10-C11-C12 57°	0.47
3	C1-C2-C3-C4 -62°; C2-C3-C4-O5 104°; C3-C4-C6-C7 -6°; N8-N9-C10-C11 -69°; N9-C10-C11-C12 -57°	0.51
4	C1-C2-C3-C4 -63°; C2-C3-C4-O5 103°; C3-C4-C6-C7 -5°; N8-N9-C10-C11 77°; N9-C10-C11-C12 -74°; hydrogen bond O13-H···N8 1.97 Å	0.65
5	C1-C2-C3-C4 -179°; C2-C3-C4-O5 97°; C3-C4-C6-C7 175°; N8-N9-C10-C11 67°; N9-C10-C11-C12 57°	0.98

**CCC[C@@H](C(=O)NC[C@H]1C[C@@H]1NC(C)=O)[C@@H]1[C@H](C)[C@@H](N)C[C@H]1OC**

conformer	shape	relative energy (kcal/mol)
1	C1-C2-C3-C4 -180°; C2-C3-C4-C5 66°; C3-C4-C5-O6 29°; C4-C5-N7-C8 -175°; C5-N7-C8-C9 -91°; hydrogen bond N7-H···O23 2.26 Å	0.00
2	C1-C2-C3-C4 178°; C2-C3-C4-C5 54°; C3-C4-C5-O6 -117°; C4-C5-N7-C8 -174°; C5-N7-C8-C9 -93°	0.30
3	C1-C2-C3-C4 179°; C2-C3-C4-C5 63°; C3-C4-C5-O6 70°; C4-C5-N7-C8 -174°; C5-N7-C8-C9 76°	1.00
4	C1-C2-C3-C4 -60°; C2-C3-C4-C5 174°; C3-C4-C5-O6 24°; C4-C5-N7-C8 -174°; C5-N7-C8-C9 69°; hydrogen bond N7-H···O23 2.23 Å	1.13
5	C1-C2-C3-C4 175°; C2-C3-C4-C5 146°; C3-C4-C5-O6 83°; C4-C5-N7-C8 171°; C5-N7-C8-C9 -88°	2.57

**CCCC(C)(C)C[C@@](C)(O)[C@@H]1CCCN[C@@H](NN)C1**

conformer	shape	relative energy (kcal/mol)
1	C1-C2-C3-C4 -178°; C2-C3-C4-C5 60°; C3-C4-C7-C8 -46°; C4-C7-C8-C9 -51°; C7-C8-O10-H38 124°; hydrogen bond O10-H···N15 1.88 Å	0.00
2	C1-C2-C3-C4 176°; C2-C3-C4-C5 -62°; C3-C4-C7-C8 168°; C4-C7-C8-C9 -86°; C7-C8-O10-H38 59°; hydrogen bond N18-H···N15 2.26 Å	0.83
3	C1-C2-C3-C4 -179°; C2-C3-C4-C5 57°; C3-C4-C7-C8 -80°; C4-C7-C8-C9 -178°; C7-C8-O10-H38 -162°	1.45
4	C1-C2-C3-C4 -178°; C2-C3-C4-C5 62°; C3-C4-C7-C8 -166°; C4-C7-C8-C9 -48°; C7-C8-O10-H38 55°	3.17
5	C1-C2-C3-C4 -177°; C2-C3-C4-C5 -52°; C3-C4-C7-C8 -162°; C4-C7-C8-C9 -52°; C7-C8-O10-H38 179°	3.88

**CCCC(C)(C)C[C@@](C)(O)[C@H]1CCCN[C@@H](NN)C1**

conformer	shape	relative energy (kcal/mol)
1	C1-C2-C3-C4 180°; C2-C3-C4-C5 -66°; C3-C4-C7-C8 167°; C4-C7-C8-C9 -84°; C7-C8-O10-H38 -77°; hydrogen bond N18-H···N15 2.27 Å	0.00
2	C1-C2-C3-C4 -174°; C2-C3-C4-C5 -174°; C3-C4-C7-C8 55°; C4-C7-C8-C9 -79°; C7-C8-O10-H38 52°	1.21
3	C1-C2-C3-C4 -179°; C2-C3-C4-C5 -54°; C3-C4-C7-C8 -164°; C4-C7-C8-C9 -162°; C7-C8-O10-H38 -170°	1.77
4	C1-C2-C3-C4 173°; C2-C3-C4-C5 51°; C3-C4-C7-C8 75°; C4-C7-C8-C9 -48°; C7-C8-O10-H38 54°	2.84
5	C1-C2-C3-C4 -179°; C2-C3-C4-C5 -56°; C3-C4-C7-C8 82°; C4-C7-C8-C9 70°; C7-C8-O10-H38 -174°	5.78